Enthalpies of isomers of C9H10O2S2 (computed, isolated molecules, 298.15 K, ±0.01 eV)

isomer	ΔH relative to the lowest isomer listed (eV)
CS/C(O)=C/C(=O)Cc1cccs1	0.000
CS/C(O)=C\C(=O)Cc1cccs1	0.570